## Computed electron affinities of radicals (gas phase, 298.15 K, ±3 kJ/mol)

radical: anion; electron affinity (kJ/mol)
[CH2]C(=O)C=CC1CC1Oc1ccccc1: [CH2-]C(=O)C=CC1CC1Oc1ccccc1; 206